# House of single atoms of O and P, P10O5, calculated

Start (Å):
O -3.52 -0.04 -0.05
O -0.25 0.10 -0.01
P 1.41 -0.02 -0.08
P 3.23 0.04 -0.16
P 3.57 1.20 -0.03
P 3.60 2.89 0.01
O 3.63 4.41 0.09
O 2.54 5.94 -0.03
P 1.26 7.11 -0.03
P 0.10 8.20 0.01
P -1.02 7.25 -0.10
P -2.23 6.05 0.12
P -3.38 4.98 0.04
O -3.60 3.28 0.02
P -3.58 1.68 -0.03

Relaxed: P6O3 and 2 P2O
Energy released: 6297 kJ/mol, ±2%

Heated to 2200 K, 1.5 ps at each temperature: P6O3, P3O and PO


# Wheel of single atoms of C, Cl and Mg, C5Cl4Mg18

Start (Å):
Mg (5.53, 0.07, -0.05); Mg (5.01, 1.79, -0.04); Mg (4.13, 3.41, 0.00); Mg (2.79, 4.83, -0.04); Mg (0.87, 5.18, -0.06); Mg (-0.91, 5.22, -0.05); Mg (-2.76, 4.83, 0.13); Mg (-4.06, 3.45, -0.02); Mg (-4.97, 1.84, 0.04); Mg (-5.48, 0.06, 0.01); Mg (-4.95, -1.79, -0.00); Mg (-4.05, -3.48, -0.02); Mg (-2.70, -4.74, -0.08); Mg (-0.94, -5.28, -0.04); Mg (0.88, -5.21, 0.02); Mg (2.71, -4.75, 0.02); Mg (4.13, -3.44, -0.03); Mg (5.05, -1.90, 0.08); C (-3.59, 0.04, 0.02); C (-1.79, -0.05, 0.04); C (0.07, -0.04, 0.07); C (1.85, 0.00, -0.10); C (3.68, 0.01, -0.05); Cl (0.02, -3.61, -0.06); Cl (-0.13, -1.76, 0.01); Cl (-0.06, 1.78, 0.06); Cl (0.01, 3.58, -0.02)

Relaxed: C5Cl4Mg18
Energy released: 93.1 eV, ±2%

Heated to 2200 K, 1.5 ps at each temperature: C5Cl4Mg11 and 7 Mg